Tautomeric equilibria, calculated (isolated molecules, 298.15 K, ±0.5 kcal/mol)

tautomer A	tautomer B	ΔH (A to B) (kcal/mol)	ΔG (A to B) (kcal/mol)	B at equilibrium (%)
CSC=CC(=O)OCOC(C)=O	C=C(O)OCOC(=O)C=CSC	24.4	25.8	<1